**Enthalpies of isomers of C5H6Cl2O2, calculated (gas phase, 298.15 K, ±0.008 eV)**

| isomer | ΔH relative to the lowest isomer listed (eV) |
| --- | --- |
| O=C(/C=C\Cl)OCCCl | 0.123 |
| O=C(/C=C/Cl)OCCCl | 0.000 |